Isomers of C17H29F2NO3Si, computed (gas phase, 298.15 K, ±0.3 kcal/mol)

isomer                                                                  enthalpy above the lowest of these (kcal/mol)
CC(=O)O[C@@H](C[C@@H]1CC[C@]2([Si](C)(C)C)C[C@@H]3OC[C@@]32N1)C(C)(F)F  11.9
CC(=O)O[C@@H](C[C@@H]1CC[C@]2([Si](C)(C)C)C[C@H]3OC[C@]32N1)C(C)(F)F    0.0